## Bond dissociation enthalpies of C=CCC(=O)N(C)CS (calculated, isolated molecules, 298.15 K, ±2 kJ/mol)

bond: radicals formed | bond dissociation enthalpy (kJ/mol)
C-H: [CH]=CCC(=O)N(C)CS + [H] | 465.7
C-H: C=[C]CC(=O)N(C)CS + [H] | 450.3
C-C: [CH]=C + [CH2]C(=O)N(C)CS | 405.7
C-H: C=CCC(=O)N(C)[CH]S + [H] | 393.4
C-H: [CH2]N(CS)C(=O)CC=C + [H] | 392.1
C-N: C=CC[C]=O + C[N]CS | 384.3
C-N: C=CCC(=O)[N]CS + [CH3] | 378.0
S-H: C=CCC(=O)N(C)C[S] + [H] | 370.1
C-N: C=CCC(=O)[N]C + [CH2]S | 359.4
C-H: C=C[CH]C(=O)N(C)CS + [H] | 344.8
C-C: [CH2]C=C + CN([C]=O)CS | 300.5
C-S: [CH2]N(C)C(=O)CC=C + [SH] | 286.6